## Isomers of C9H8F3NO2 (calculated, isolated molecules, 298.15 K, ±0.03 eV)

isomer	relative enthalpy (eV)
NC(=O)[C@@H](O)c1ccccc1C(F)(F)F	0.000
O=C(O)CNc1cccc(C(F)(F)F)c1	0.051
CC(=O)Nc1ccc(OC(F)(F)F)cc1	0.203
O=C[C@@H](COC(F)(F)F)c1ccncc1	1.161
O=[N+]([O-])CCc1ccc(C(F)(F)F)cc1	3.050